# Electron affinities of radicals, calculated (isolated molecules, 298.15 K, machine-learned potential, ±0.02 eV)

| radical | anion | electron affinity (eV) |
| --- | --- | --- |
| C1=c2cncnc2=C[N]1 | c1ncc2c[n-]cc2n1 | 2.684 |
| C1=c2cncnc2=N[N]1 | c1ncc2c[n-]nc2n1 | 3.523 |